**Computed conformers of CC(=O)N[C@@H]1C[C@H](NC(=O)N2CCCCC2)CCC[C@@H]1C (gas phase, atoms numbered as in the SMILES, hydrogens last, from a machine-learned potential, ±0.004 eV)**

conformer	shape	ΔE (eV)
1	C1-C2-N4-C5 180°; C2-N4-C5-C6 -63°; C6-C7-N8-C9 152°; C7-N8-C9-O10 11°; N8-C9-N11-C12 -168°; hydrogen bond N8-H···O3 2.14 Å	0.000
2	C1-C2-N4-C5 176°; C2-N4-C5-C6 -62°; C6-C7-N8-C9 158°; C7-N8-C9-O10 6°; N8-C9-N11-C12 14°; hydrogen bond N8-H···O3 2.16 Å	0.003
3	C1-C2-N4-C5 178°; C2-N4-C5-C6 -160°; C6-C7-N8-C9 69°; C7-N8-C9-O10 10°; N8-C9-N11-C12 -173°	0.140
4	C1-C2-N4-C5 178°; C2-N4-C5-C6 -85°; C6-C7-N8-C9 164°; C7-N8-C9-O10 -6°; N8-C9-N11-C12 -164°	0.194
5	C1-C2-N4-C5 178°; C2-N4-C5-C6 64°; C6-C7-N8-C9 157°; C7-N8-C9-O10 7°; N8-C9-N11-C12 -30°	0.245